## Electron affinities of radicals, calculated (gas phase, 298.15 K, ±2 kJ/mol)

radical: anion; electron affinity (kJ/mol)
[NH]Nc1coc(Br)n1: [NH-]Nc1coc(Br)n1; 75.1
N[N]c1coc(Br)n1: N[N-]c1coc(Br)n1; 136.0
[O]C1(F)CCC1: [O-]C1(F)CCC1; 253.6
[CH2]C(=O)OCNCCN: [CH2-]C(=O)OCNCCN; 188.1
CC(=O)OCNCC[NH]: CC(=O)OCNCC[NH-]; 109.1
[O]N=CCOC(F)(F)F: [O-]N=CCOC(F)(F)F; 208.9